Enthalpies of isomers of C10H11N3O (computed, isolated molecules, 298.15 K, from a machine-learned potential, ±3 kJ/mol):

{"isomer": "NCc1cc2cccc(C(N)=O)c2[nH]1", "delta_h_relative_to_the_lowest_isomer_listed_kj_per_mol": 0.0}
{"isomer": "CC(=O)Nc1cc2cccc(N)c2[nH]1", "delta_h_relative_to_the_lowest_isomer_listed_kj_per_mol": 12.6}